**Calculated proton affinities (isolated molecules, 298.15 K, ±1.9 kJ/mol)**

CSCC=S:

{"ion_formed": "C[SH+]CC=S", "atom": "S", "proton_affinity_kj_per_mol": 835.3}

FC(F)(F)CC=S:

{"ion_formed": "FC(F)(F)CC=[SH+]", "atom": "S", "proton_affinity_kj_per_mol": 766.8}

N#CC(=S)CCC(=O)O:

{"ion_formed": "N#CC(=S)CCC(O)=[OH+]", "atom": "O", "proton_affinity_kj_per_mol": 798.0}
{"ion_formed": "[NH+]#CC(=S)CCC(=O)O", "atom": "N", "proton_affinity_kj_per_mol": 795.0}
{"ion_formed": "N#CC(=S)CCC(=O)[OH2+]", "atom": "O", "proton_affinity_kj_per_mol": 722.3}

N#CCC(=S)CC1CO1:

{"ion_formed": "N#CCC(=S)CC1C[OH+]1", "atom": "O", "proton_affinity_kj_per_mol": 819.3}
{"ion_formed": "N#CCC(=[SH+])CC1CO1", "atom": "S", "proton_affinity_kj_per_mol": 806.0}
{"ion_formed": "[NH+]#CCC(=S)CC1CO1", "atom": "N", "proton_affinity_kj_per_mol": 805.3}

NC(=O)CC(=S)C(=O)O:

{"ion_formed": "NC(=[OH+])CC(=S)C(=O)O", "atom": "O", "proton_affinity_kj_per_mol": 884.0}
{"ion_formed": "NC(=O)CC(=[SH+])C(=O)O", "atom": "S", "proton_affinity_kj_per_mol": 803.8}

NC(=O)CC=S:

{"ion_formed": "NC(=[OH+])CC=S", "atom": "O", "proton_affinity_kj_per_mol": 882.2}